**Geometry (calculated, gas phase, Å, at the energy minimum)**

30
C13H15ClO
H -3.84 1.74 -0.49
H 2.20 -2.97 0.55
O 2.08 -0.96 1.05
C -1.23 2.11 -0.11
H 3.80 -0.52 0.00
H 1.99 -2.56 2.27
C -1.98 0.87 0.12
H 2.42 0.74 -2.58
H 2.53 1.65 0.38
H -1.65 -2.35 1.20
H -1.76 3.03 0.11
C 0.89 1.11 -1.01
H 0.39 0.19 -1.27
H 2.45 -1.11 -0.98
H 2.38 2.46 -1.97
C -1.37 -0.29 0.61
C -3.47 -1.45 0.53
C 0.03 2.22 -0.57
H -0.32 -0.30 0.86
C 2.15 1.42 -1.79
H 3.57 -2.32 1.50
H 0.45 3.22 -0.65
C -2.12 -1.45 0.81
C 2.48 -2.27 1.35
C 2.71 -0.47 -0.12
C 2.25 0.92 -0.38
H -5.17 -0.32 -0.14
Cl -4.40 -2.89 0.78
C -4.11 -0.30 0.07
C -3.35 0.85 -0.13
SMILES: COC[C@H]1C[C@@H]1/C=C\c1ccc(Cl)cc1

29
C12H15NO
C -1.53 1.03 1.31
H 0.40 1.75 -3.34
C -0.75 -0.11 1.51
H 2.81 -1.01 -2.18
H -0.60 -1.98 2.55
C 1.36 0.52 -1.76
C -2.72 1.12 2.03
H 2.88 -2.46 1.07
C -1.20 -1.09 2.38
H 0.07 -0.04 -3.49
H 3.61 -2.53 -0.55
H -3.37 1.98 1.92
H 2.04 1.31 -1.52
H -0.23 2.93 -1.28
C 0.36 0.79 -2.85
H 0.21 -0.22 1.03
C -0.09 0.76 -1.41
C -1.13 2.13 0.42
H 1.16 -1.60 -1.95
H 1.96 -3.14 -0.29
H -4.02 0.12 3.42
C 1.89 -0.87 -1.59
C -3.09 0.07 2.87
H -0.64 -0.13 -1.11
O 2.16 -1.08 -0.22
C 2.68 -2.37 0.01
C -0.48 2.01 -0.75
H -1.41 3.13 0.74
N -2.35 -1.03 3.05
SMILES: COC[C@H]1C[C@@H]1/C=C\c1ccncc1

22
C8H12O2
C -0.38 1.13 -0.78
H -0.83 1.10 -1.76
H -1.11 -2.84 -0.02
O -0.89 3.64 -2.24
C -1.07 2.01 0.20
H -0.93 -4.43 0.75
H 1.76 -2.15 0.38
C -0.40 -3.55 0.41
H -1.97 2.50 -0.13
H 0.32 -3.84 -0.36
H -0.47 -0.36 1.54
H 1.08 -0.45 -1.09
H 1.66 -1.68 2.08
H 1.10 2.53 0.14
H -1.00 1.78 1.25
C 1.07 -1.89 1.19
C 0.07 3.55 -1.50
C 0.25 -0.70 0.81
C 0.37 -0.07 -0.36
C 0.20 2.51 -0.46
O 0.27 -3.01 1.53
H 0.91 4.26 -1.59
SMILES: COC/C=C/[C@H]1C[C@@H]1C=O

22
C8H12O2
H 1.25 2.34 -1.23
H 0.44 -2.16 -1.65
H -0.46 0.72 -1.00
C -0.73 -1.74 0.02
H -0.26 0.06 -2.63
H -2.50 -0.66 0.67
O 1.49 0.31 -1.57
O 1.05 1.80 1.35
H 1.35 1.85 -2.95
H 1.27 -0.20 1.36
H -2.01 -0.78 3.09
H -1.45 1.26 1.72
C -1.19 -0.86 2.40
C 0.11 0.00 -1.60
H -0.37 -1.47 2.72
C -0.83 0.38 1.61
C -1.47 -0.82 0.93
C 0.61 0.68 1.42
H -0.77 -2.79 0.28
C 1.72 1.65 -1.94
H 2.80 1.80 -1.92
C -0.05 -1.39 -1.08
SMILES: COC/C=C\[C@H]1C[C@H]1C=O

22
C8H12O2
C -0.16 -0.65 0.70
H 1.04 -2.36 1.39
C -0.97 -1.52 1.66
H 2.12 1.58 -1.03
C 1.83 1.57 -2.08
H -2.59 -2.99 1.45
H -0.43 0.40 -1.80
O -1.05 -3.42 0.24
H -0.19 1.15 1.90
C -0.45 1.47 -1.57
C -0.36 1.72 -0.09
C -0.24 0.81 0.87
C 0.53 -1.47 1.73
H -0.13 -1.05 -0.31
H 2.55 2.15 -2.66
H 0.96 -0.96 2.58
O 0.57 2.15 -2.29
H -1.54 -1.01 2.42
H -0.38 2.77 0.19
H -1.39 1.88 -1.95
H 1.85 0.53 -2.43
C -1.59 -2.73 1.08
SMILES: COC/C=C\[C@H]1C[C@@H]1C=O

27
C9H16O2
H -1.23 2.03 -2.78
H 0.49 -1.11 2.85
C -1.72 2.29 -0.12
H 1.76 0.25 -3.50
H -0.32 3.52 -2.48
H 0.87 -4.08 3.19
H -2.58 2.52 -0.72
C 1.64 -3.46 2.72
C 0.90 0.53 -2.91
H -0.00 0.09 -3.35
C -0.40 2.17 -0.82
C -0.33 2.44 -2.30
O 1.11 -2.69 1.67
C -0.52 0.21 0.83
C -0.50 -1.12 0.95
H 2.42 -4.09 2.31
O 0.83 1.94 -2.92
H -0.09 0.82 1.62
H 1.01 0.13 -1.90
H -0.68 -2.42 2.64
H 2.08 -2.82 3.50
H -1.73 2.70 0.88
C -1.09 0.93 -0.31
C 0.09 -1.83 2.12
H -1.55 0.30 -1.07
H 0.48 2.48 -0.26
H -0.92 -1.74 0.17
SMILES: COC/C=C/[C@H]1C[C@@H]1COC